**Calculated conformers (gas phase, atoms numbered as in the SMILES, hydrogens last, ±0.1 kcal/mol)**

CNS(=O)(=O)COC(C)=O:

conformer  shape                                                                                                   energy above the lowest (kcal/mol)
1          C1-N2-S3-O4 -45°; N2-S3-C6-O7 98°; S3-C6-O7-C8 -71°; C6-O7-C8-C9 178°; hydrogen bond N2-H···O10 2.22 Å  0.00
2          C1-N2-S3-O4 -160°; N2-S3-C6-O7 58°; S3-C6-O7-C8 -98°; C6-O7-C8-C9 176°                                  0.37
3          C1-N2-S3-O4 -46°; N2-S3-C6-O7 62°; S3-C6-O7-C8 103°; C6-O7-C8-C9 -171°                                  1.26
4          C1-N2-S3-O4 25°; N2-S3-C6-O7 143°; S3-C6-O7-C8 -87°; C6-O7-C8-C9 170°                                   1.56
5          C1-N2-S3-O4 13°; N2-S3-C6-O7 64°; S3-C6-O7-C8 104°; C6-O7-C8-C9 -172°                                   1.75

COc1ccc(N(C(C)C)[C@@H]2CCC[C@H]2[Si](C)(C)C)cc1F:

conformer  shape                                                                                          energy above the lowest (kcal/mol)
1          C1-O2-C3-C4 -1°; C5-C6-N7-C8 85°; C6-N7-C8-C9 69°; C6-N7-C11-C12 -47°; C14-C15-Si16-C17 67°    0.00
2          C1-O2-C3-C4 0°; C5-C6-N7-C8 136°; C6-N7-C8-C9 -108°; C6-N7-C11-C12 71°; C14-C15-Si16-C17 -50°  0.14
3          C1-O2-C3-C4 0°; C5-C6-N7-C8 88°; C6-N7-C8-C9 71°; C6-N7-C11-C12 -45°; C14-C15-Si16-C17 -62°    0.69
4          C1-O2-C3-C4 0°; C5-C6-N7-C8 108°; C6-N7-C8-C9 -55°; C6-N7-C11-C12 179°; C14-C15-Si16-C17 -65°  1.33
5          C1-O2-C3-C4 -1°; C5-C6-N7-C8 121°; C6-N7-C8-C9 167°; C6-N7-C11-C12 79°; C14-C15-Si16-C17 -65°  1.54

O=C(Cc1ccco1)O/N=C/S:

conformer  shape                                                                                          energy above the lowest (kcal/mol)
1          O1-C2-C3-C4 149°; C2-C3-C4-C5 114°; O1-C2-O9-N10 2°; C2-O9-N10-C11 -173°; N10-C11-S12-H19 0°   0.00
2          O1-C2-C3-C4 -2°; C2-C3-C4-C5 -3°; O1-C2-O9-N10 -1°; C2-O9-N10-C11 179°; N10-C11-S12-H19 1°     0.14
3          O1-C2-C3-C4 116°; C2-C3-C4-C5 -88°; O1-C2-O9-N10 -2°; C2-O9-N10-C11 -178°; N10-C11-S12-H19 0°  0.24
4          O1-C2-C3-C4 69°; C2-C3-C4-C5 -20°; O1-C2-O9-N10 2°; C2-O9-N10-C11 -170°; N10-C11-S12-H19 1°    0.37

O=C(Cc1ccco1)O/N=C\S:

conformer  shape                                                                                            energy above the lowest (kcal/mol)
1          O1-C2-C3-C4 155°; C2-C3-C4-C5 108°; O1-C2-O9-N10 1°; C2-O9-N10-C11 -172°; N10-C11-S12-H19 1°     0.00
2          O1-C2-C3-C4 -136°; C2-C3-C4-C5 96°; O1-C2-O9-N10 0°; C2-O9-N10-C11 174°; N10-C11-S12-H19 0°      0.26
3          O1-C2-C3-C4 0°; C2-C3-C4-C5 0°; O1-C2-O9-N10 -180°; C2-O9-N10-C11 179°; N10-C11-S12-H19 0°       0.81
4          O1-C2-C3-C4 149°; C2-C3-C4-C5 112°; O1-C2-O9-N10 1°; C2-O9-N10-C11 -174°; N10-C11-S12-H19 -179°  1.12
5          O1-C2-C3-C4 109°; C2-C3-C4-C5 120°; O1-C2-O9-N10 172°; C2-O9-N10-C11 173°; N10-C11-S12-H19 1°    1.21

CS[C@@]1(B(O)O)CN[C@@]23[C@H](Br)CC[C@@H](S)[C@@H]2N(C(C)(C)CN)C[C@H]31:

conformer  shape                                                                                                                                                                                                       energy above the lowest (kcal/mol)
1          C1-S2-C3-B4 -61°; S2-C3-B4-O5 140°; C3-B4-O5-H28 179°; C3-B4-O6-H29 4°; C13-C14-S15-H39 174°                                                                                                                0.00
2          C1-S2-C3-B4 69°; S2-C3-B4-O5 134°; C3-B4-O5-H28 18°; C3-B4-O6-H29 -177°; C13-C14-S15-H39 -56°; hydrogen bond O5-H···N8 2.05 Å                                                                               2.94
3          C1-S2-C3-B4 60°; S2-C3-B4-O5 38°; C3-B4-O5-H28 -9°; C3-B4-O6-H29 -176°; C13-C14-S15-H39 -179°                                                                                                               3.92
4          C1-S2-C3-B4 68°; S2-C3-B4-O5 85°; C3-B4-O5-H28 -174°; C3-B4-O6-H29 -10°; C13-C14-S15-H39 46°; N8 on C9 equatorial; C24 on C9 axial; Br11 on C10 equatorial; S15 on C14 equatorial; N17 on C16 equatorial    4.43
5          C1-S2-C3-B4 -77°; S2-C3-B4-O5 86°; C3-B4-O5-H28 -176°; C3-B4-O6-H29 175°; C13-C14-S15-H39 -33°; N8 on C9 equatorial; C24 on C9 axial; Br11 on C10 equatorial; S15 on C14 equatorial; N17 on C16 equatorial  4.68

CC(=O)N[C@@H]1CC[C@@H]1C(=O)Nc1cnccn1:

conformer  shape                                                                                                                             energy above the lowest (kcal/mol)
1          C1-C2-N4-C5 -176°; C2-N4-C5-C6 175°; C7-C8-C9-O10 -7°; C8-C9-N11-C12 170°; C9-N11-C12-C13 17°; hydrogen bond N11-H···O3 2.25 Å    0.00
2          C1-C2-N4-C5 180°; C2-N4-C5-C6 -131°; C7-C8-C9-O10 -70°; C8-C9-N11-C12 -176°; C9-N11-C12-C13 -1°; hydrogen bond N4-H···O10 2.22 Å  2.24
3          C1-C2-N4-C5 179°; C2-N4-C5-C6 -131°; C7-C8-C9-O10 -67°; C8-C9-N11-C12 -178°; C9-N11-C12-C13 2°; hydrogen bond N4-H···O10 2.24 Å   2.24
4          C1-C2-N4-C5 178°; C2-N4-C5-C6 -82°; C7-C8-C9-O10 -45°; C8-C9-N11-C12 179°; C9-N11-C12-C13 2°; hydrogen bond N4-H···O10 2.04 Å     3.86
5          C1-C2-N4-C5 -178°; C2-N4-C5-C6 -77°; C7-C8-C9-O10 -156°; C8-C9-N11-C12 179°; C9-N11-C12-C13 -3°; hydrogen bond N4-H···O10 2.03 Å  4.56